# Computed geometry (gas phase, Å, at the energy minimum)

13
C5H3ClN2O2
C 0.4515 1.1406 0.5600
C 1.6103 0.2227 -1.1628
N -1.6057 0.1974 1.4586
C 0.7267 -0.8412 -1.2748
O -1.3249 0.5368 2.5993
C -0.4973 0.1253 0.5098
O -2.7247 -0.0525 1.0429
Cl -1.4453 -2.2232 -0.5152
H 2.4640 0.2836 -1.8239
C -0.3683 -0.8971 -0.4220
N 1.4884 1.2068 -0.2670
H 0.8816 -1.6208 -2.0049
H 0.3438 1.9217 1.3000

Structure: O=[N+]([O-])c1cnccc1Cl

15
C5H6N2OS
C -0.5315 -0.3826 1.3184
C -1.3893 -1.4147 -0.5110
N 0.3099 0.2263 -0.8248
H 1.4158 2.5634 -0.5020
C 1.9961 1.9826 0.2113
H -2.9865 -2.9746 -0.0446
S -2.5018 -2.5805 -1.2259
C 0.3140 0.3673 0.4854
N -1.3775 -1.2675 0.8213
H 2.6572 1.3126 -0.3342
H 2.5668 2.6352 0.8620
O 1.1374 1.2446 1.0796
H -0.5578 -0.7936 -2.4004
C -0.5488 -0.6716 -1.3256
H -0.5041 -0.2471 2.3907

Structure: COc1cnc(S)cn1